Bonds broken and formed (computed, isolated molecules, 298.15 K, bond dissociation enthalpies in kcal/mol, ±0.5 kcal/mol)

O=C(O)C1CC(CO)CO1 + hydrogen peroxide (OO) → O=C(O)C1CC(C(O)O)CO1 + water (O)
Broken: C-H in O=C(O)C1CC(CO)CO1 95.0, O-O in hydrogen peroxide (OO) 50.1
Formed: C-O in O=C(O)C1CC(C(O)O)CO1 100.2, H-O in water (O) 118.6
ΔH = 145.1 - 218.8 = -73.7 kcal/mol